Enthalpies of isomers, computed (isolated molecules, 298.15 K)

C9H12O2 (±0.2 kcal/mol):

isomer	relative enthalpy (kcal/mol)
C=C(C)[C@H]1CC[C@@H](C=O)C1=O	0.0
C=C(C)[C@H]1CC[C@H](C=O)C1=O	0.4

C7H12BrFO3S2 (±0.2 kcal/mol):

isomer	relative enthalpy (kcal/mol)
CS(=O)(=O)[C@H](O)[C@H]1S[C@@H](F)[C@@H]1CCBr	0.0
CS(=O)(=O)[C@H](O)[C@H]1S[C@H](F)[C@@H]1CCBr	0.7
CS(=O)(=O)[C@H](O)[C@H]1S[C@@H](F)[C@H]1CCBr	1.4
CS(=O)(=O)[C@H](O)[C@H]1S[C@H](F)[C@H]1CCBr	2.4

C13H10N2O2S (±0.8 kcal/mol):

isomer	relative enthalpy (kcal/mol)
NS(=O)(=O)c1cccc2cc3ccncc3cc12	0.0
CS(=O)(=O)c1cnc2c(ccc3ccccc32)n1	2.6
C=Cc1ccc(C(=O)c2sncc2C(N)=O)cc1	4.2
O=S(=O)(c1cc[nH]c1)c1ccnc2ccccc12	15.8
CS(=O)(=O)c1cccnc1-c1ccc(C#N)cc1	17.8
N#Cc1nsc(CO)c1Cc1ccccc1C=O	17.9
CS(=O)(=O)c1ncccc1-c1ccc(C#N)cc1	18.0
O=C(c1ccccn1)[C@]12CC[C@H]1c1ncsc1O2	41.9
N#C[C@H](Cc1cccs1)c1ccc([N+](=O)[O-])cc1	70.6
N#C[C@H](Cc1ccc([N+](=O)[O-])cc1)c1cccs1	70.7
c1cc2oncc2c(CCc2occ3c2CS3)n1	75.8
O=[N+]([O-])c1ccc(CC(=S)c2ccncc2)cc1	76.5

C10H9ClN2O4 (±0.3 kcal/mol):

isomer	relative enthalpy (kcal/mol)
O=C(Cc1ccc([N+](=O)[O-])cc1)O/N=C/CCl	0.0
O=C(Cc1ccc([N+](=O)[O-])cc1)O/N=C\CCl	0.5

C4H9NO2Si (±0.18 kcal/mol):

isomer	relative enthalpy (kcal/mol)
O=C(O)C[C@H]1N[C@@H]1[SiH3]	0.0
O=C(O)C[C@H]1N[C@H]1[SiH3]	1.2

C17H26N4O (±0.3 kcal/mol):

isomer	relative enthalpy (kcal/mol)
CC[C@H]1[C@@H](/N=C/[C@H]2CC[C@@H](O)N2)CN1CNc1ccccc1	0.0
CC[C@H]1[C@@H](/N=C/[C@@H]2CC[C@H](O)N2)CN1CNc1ccccc1	3.7
CC[C@H]1[C@H](/N=C\[C@@H]2CC[C@@H](O)N2)CN1CNc1ccccc1	6.0
CC[C@H]1[C@H](/N=C\[C@H]2CC[C@H](O)N2)CN1CNc1ccccc1	6.9